# Geometry and vibrations, computed (gas phase, Å, at the energy minimum)

## NC/C=C/C=C\c1ccncc1, C10H12N2

24
NC/C=C/C=C\c1ccncc1
C 0.9954 1.5906 -0.7575
C 2.7582 1.2501 0.9487
H 4.1941 0.9088 2.5058
H -2.0389 0.0293 -2.8553
H -0.1564 1.4739 -2.4840
C 3.1482 0.8824 2.2282
N -2.2868 -2.4066 -0.4530
C 0.5146 0.8032 1.5944
H -2.9585 -3.1291 -0.2363
C -2.6906 -1.6944 -1.6582
N 2.2988 0.4851 3.1799
H -0.6015 -0.6399 -0.2486
H 0.3220 0.1531 3.6292
H -0.5497 0.7857 1.4126
C -1.8178 -0.5128 -1.9410
H -2.7107 -2.3259 -2.5561
C 1.0054 0.4599 2.8477
H 3.4995 1.5644 0.2264
C -0.8107 -0.0980 -1.1601
H -3.7156 -1.3440 -1.5143
H 1.5764 2.3907 -1.2005
C 0.0161 1.0442 -1.5032
H -1.3989 -2.8689 -0.6011
C 1.4075 1.1982 0.5962

Vibrational wavenumbers, cm⁻¹: 38, 58, 65, 138, 169, 193, 232, 281, 298, 326, 390, 435, 496, 550, 613, 672, 694, 737, 766, 815, 820, 855, 871, 891, 941, 980, 984, 1004, 1006, 1009, 1027, 1091, 1102, 1111, 1127, 1175, 1220, 1236, 1243, 1274, 1295, 1331, 1335, 1362, 1430, 1438, 1452, 1501, 1530, 1591, 1640, 1653, 1664, 1703, 2969, 3045, 3142, 3145, 3168, 3170, 3173, 3191, 3200, 3211, 3508, 3597
Zero-point energy: 5.479 eV
Entropy at 298.15 K (vibrations below 60 cm^-1 counted as 60): 443.6 J/(mol K)
Rotational constants (GHz): 1.813, 0.454, 0.382

## NC/C=C\C=C/c1ccncc1, C10H12N2

24
NC/C=C\C=C/c1ccncc1
H 1.3912 -0.1451 -3.0997
C -0.2877 0.2167 -1.0391
H 3.0935 -0.2187 -2.6833
C -0.2601 1.0134 1.9955
H 1.5179 -2.5680 -3.4046
H -3.5096 0.6944 1.1546
H -3.6769 0.7629 3.6195
N -1.6585 0.9589 3.9535
H 2.6703 -1.8634 -4.3103
H 2.5385 -1.7301 -0.7227
C 2.1574 -0.7806 -2.6478
H 0.7061 -0.9115 0.5221
H 0.3827 1.1744 4.0360
C -1.3594 0.8642 1.1480
C -2.7097 0.8334 3.1384
H -0.3563 0.3129 -2.1150
C -1.2493 0.8225 -0.3157
N 2.3795 -2.0406 -3.3587
H 0.7362 1.1245 1.5931
C -0.4615 1.0537 3.3693
H -2.0478 1.3189 -0.8544
C 0.7844 -0.6138 -0.5157
C -2.6153 0.7930 1.7547
C 1.8345 -1.0720 -1.2177

Vibrational wavenumbers, cm⁻¹: 30, 48, 57, 97, 164, 216, 224, 272, 319, 387, 404, 444, 493, 562, 597, 673, 698, 757, 769, 799, 812, 844, 865, 890, 919, 983, 986, 1002, 1005, 1008, 1024, 1077, 1091, 1108, 1138, 1176, 1217, 1232, 1243, 1265, 1289, 1321, 1360, 1381, 1421, 1440, 1476, 1514, 1530, 1591, 1635, 1651, 1659, 1697, 3018, 3056, 3156, 3161, 3171, 3173, 3177, 3183, 3192, 3206, 3506, 3595
Zero-point energy: 5.483 eV
Entropy at 298.15 K (vibrations below 60 cm^-1 counted as 60): 444.7 J/(mol K)
Rotational constants (GHz): 3.014, 0.353, 0.329

## NC/C=C\C=C\c1ccncc1, C10H12N2

24
NC/C=C\C=C\c1ccncc1
H -0.2559 -0.3362 0.7364
H -0.4176 -3.5580 -2.5105
H -0.6018 -0.4059 2.7665
C -0.5151 0.4760 3.4065
H 1.4319 0.2029 3.9621
H 0.0278 2.7529 0.8149
H 0.6512 1.0614 -3.5959
C -0.2954 1.7092 2.5905
C -0.1801 -2.5227 -2.7188
N 0.5429 0.3731 4.4139
C 0.4082 0.0477 -3.3077
H 0.7157 -0.7502 -5.2770
C 0.0333 0.8227 -0.9914
H -0.2449 2.6276 3.1627
C 0.4450 -0.9700 -4.2524
C -0.1291 1.7760 1.2588
C -0.2445 -1.5806 -1.7048
H 0.1724 1.8280 -1.3753
H -1.4619 0.5746 3.9409
C 0.0614 -0.2461 -1.9884
N 0.1597 -2.2451 -3.9830
C -0.1306 0.6605 0.3339
H -0.5407 -1.8894 -0.7128
H 0.3681 -0.4084 5.0309

Vibrational wavenumbers, cm⁻¹: 18, 39, 76, 91, 143, 214, 230, 282, 297, 333, 384, 422, 484, 553, 600, 635, 678, 742, 769, 822, 846, 864, 872, 891, 915, 970, 981, 1002, 1007, 1016, 1026, 1084, 1090, 1109, 1156, 1180, 1225, 1243, 1264, 1266, 1300, 1321, 1342, 1364, 1401, 1442, 1459, 1515, 1530, 1597, 1640, 1655, 1662, 1696, 3020, 3062, 3146, 3149, 3171, 3173, 3174, 3181, 3192, 3202, 3504, 3594
Zero-point energy: 5.475 eV
Entropy at 298.15 K (vibrations below 60 cm^-1 counted as 60): 447.4 J/(mol K)
Rotational constants (GHz): 2.696, 0.332, 0.302

## Nc1ccc(/C=C\C=C\C2CCC2)cc1, C14H17N

32
Nc1ccc(/C=C\C=C\C2CCC2)cc1
H -3.3960 -1.0184 -2.7081
C 3.4115 -0.4805 2.3835
C -2.2187 0.5361 0.0450
H 0.3463 0.0295 -0.1232
H -0.0755 -3.0325 -0.3700
C -2.3588 -0.4761 -0.9103
C -3.7580 1.9693 -1.1496
H 4.5595 -0.0658 -0.4723
H -2.2240 -2.6166 -1.1907
C -0.4102 -2.0012 -0.3839
H 4.9687 0.9392 1.7963
C -2.9033 1.7372 -0.0707
C 4.2626 -0.6090 0.4221
H -4.0537 3.9423 -0.7811
H 4.4533 -1.6724 0.2747
N -4.4863 3.1577 -1.2388
C -1.6605 -1.7638 -0.8285
H -4.6069 1.1063 -2.9245
H 1.9915 -2.4077 0.7040
H -1.5891 0.3718 0.9081
C 0.5742 -1.0189 0.0303
C 4.7940 -0.1356 1.7912
H 5.6653 -0.6394 2.2024
C -3.9305 0.9546 -2.0930
C 1.7646 -1.3543 0.5529
H -4.7769 3.3951 -2.1723
H -2.7876 2.4984 0.6904
H 2.9900 0.1722 3.1448
H 3.3833 -1.5106 2.7404
C -3.2475 -0.2445 -1.9660
C 2.8201 -0.3926 0.9515
H 2.4987 0.6302 0.7455

Vibrational wavenumbers, cm⁻¹: 29, 31, 58, 80, 105, 140, 188, 202, 241, 275, 288, 363, 369, 390, 420, 422, 474, 496, 548, 620, 635, 646, 686, 729, 766, 784, 790, 803, 831, 850, 854, 870, 912, 938, 950, 959, 970, 982, 992, 1015, 1032, 1038, 1073, 1092, 1121, 1145, 1183, 1199, 1204, 1218, 1231, 1256, 1257, 1262, 1265, 1283, 1295, 1308, 1326, 1336, 1356, 1371, 1448, 1468, 1481, 1491, 1516, 1556, 1621, 1650, 1656, 1672, 1695, 3052, 3054, 3060, 3068, 3113, 3116, 3118, 3133, 3140, 3159, 3164, 3168, 3171, 3184, 3199, 3569, 3671
Zero-point energy: 7.498 eV
Entropy at 298.15 K (vibrations below 60 cm^-1 counted as 60): 500.6 J/(mol K)
Rotational constants (GHz): 1.321, 0.209, 0.189

## Nc1ccc(/C=C/C=C/[C@@H]2CO2)cc1, C12H13NO

27
Nc1ccc(/C=C/C=C/[C@@H]2CO2)cc1
C 0.7743 -3.4316 -0.0128
C -0.0034 4.6479 1.0865
H 0.8801 6.6694 0.9675
H -1.1884 2.6478 -0.2542
C 1.0083 5.6708 1.3654
C -1.0940 -3.5557 -1.5151
C 0.3407 3.2211 1.0596
C -0.3384 2.3178 0.3359
C -0.0586 -4.1969 -0.8361
H 1.2410 -1.5105 0.7667
H -1.7546 -4.1314 -2.1505
C 0.5771 -2.0692 0.1217
H 1.1848 2.9156 1.6687
H 0.8408 0.5897 0.8752
H 1.0369 -5.9016 -0.7237
C -0.4582 -1.4124 -0.5558
H -0.2575 -5.9906 -1.7643
H -0.8684 4.9400 0.5011
H 2.0286 5.3582 1.5520
H 1.5774 -3.9159 0.5275
C -0.7072 0.0213 -0.4459
C -0.0096 0.9109 0.2844
H -1.5503 0.3914 -1.0219
O 0.0714 5.2927 2.3710
C -1.2840 -2.1893 -1.3731
N 0.1044 -5.5791 -0.9205
H -2.0934 -1.7105 -1.9093

Vibrational wavenumbers, cm⁻¹: 22, 51, 54, 71, 148, 164, 199, 227, 252, 290, 318, 386, 398, 415, 448, 465, 517, 528, 581, 617, 653, 730, 804, 809, 824, 831, 849, 861, 872, 887, 946, 960, 961, 969, 1011, 1031, 1090, 1096, 1138, 1146, 1161, 1172, 1190, 1199, 1237, 1249, 1277, 1308, 1315, 1323, 1329, 1353, 1361, 1437, 1472, 1528, 1558, 1625, 1655, 1669, 1672, 1700, 3106, 3136, 3136, 3138, 3155, 3158, 3168, 3172, 3185, 3195, 3201, 3568, 3672
Zero-point energy: 6.038 eV
Entropy at 298.15 K (vibrations below 60 cm^-1 counted as 60): 482.0 J/(mol K)
Rotational constants (GHz): 3.518, 0.181, 0.174

## Nc1ccc(/C=C\C=C/[C@@H]2CO2)cc1, C12H13NO

27
Nc1ccc(/C=C\C=C/[C@@H]2CO2)cc1
H -0.1269 1.1078 0.8149
C -0.7919 0.3636 1.2295
H 2.1159 -1.4191 -1.1689
C 2.7663 0.6670 -2.8846
H -3.1025 -2.2502 2.8656
C 1.3651 0.8752 -2.4910
C -2.4567 -1.5126 2.4069
N -3.8968 0.2583 3.2285
H -2.0980 1.8350 2.0770
H 3.2963 -0.1640 -2.4375
H -1.1324 -2.9746 1.5932
H -3.8484 1.1941 3.5945
H 3.1220 2.7745 -3.4193
C -2.7506 -0.1546 2.5494
O 3.0468 0.8392 -4.2855
C 1.2261 -0.9354 -0.7861
H 1.1113 -2.3887 0.6960
C -0.4997 -0.9941 1.0606
C -1.8974 0.7780 1.9569
H 4.6491 1.7655 -3.2417
H -4.2260 -0.3914 3.9225
C 3.5743 1.7917 -3.3676
C 0.7039 0.1902 -1.5419
H -0.3208 0.4757 -1.3408
C 0.6643 -1.4780 0.3129
C -1.3460 -1.9174 1.6849
H 0.8527 1.6642 -3.0284

Vibrational wavenumbers, cm⁻¹: 27, 39, 57, 95, 116, 164, 209, 278, 288, 293, 337, 382, 418, 431, 439, 505, 559, 584, 618, 648, 708, 729, 768, 785, 813, 832, 842, 843, 851, 866, 954, 960, 975, 983, 1014, 1024, 1033, 1091, 1095, 1146, 1151, 1159, 1175, 1200, 1220, 1251, 1277, 1287, 1310, 1337, 1357, 1360, 1421, 1461, 1488, 1526, 1557, 1620, 1645, 1656, 1672, 1694, 3107, 3145, 3157, 3164, 3168, 3172, 3175, 3182, 3185, 3200, 3203, 3569, 3672
Zero-point energy: 6.058 eV
Entropy at 298.15 K (vibrations below 60 cm^-1 counted as 60): 476.1 J/(mol K)
Rotational constants (GHz): 2.281, 0.233, 0.217